Bond dissociation enthalpy by substituent (computed, isolated molecules, 298.15 K, ±2 kJ/mol):

{"substituent": "vinyl", "molecule": "C=CCC(=O)OCB(O)O", "product": "C=C[CH]C(=O)OCB(O)O + [H]", "bond_dissociation_enthalpy_kj_per_mol": 340.0}
{"substituent": "4-aminophenyl", "molecule": "Nc1ccc(CC(=O)OCB(O)O)cc1", "product": "Nc1ccc([CH]C(=O)OCB(O)O)cc1 + [H]", "bond_dissociation_enthalpy_kj_per_mol": 349.9}
{"substituent": "tert-butyl", "molecule": "CC(C)(C)CC(=O)OCB(O)O", "product": "CC(C)(C)[CH]C(=O)OCB(O)O + [H]", "bond_dissociation_enthalpy_kj_per_mol": 392.1}
{"substituent": "carbamoyl", "molecule": "NC(=O)CC(=O)OCB(O)O", "product": "NC(=O)[CH]C(=O)OCB(O)O + [H]", "bond_dissociation_enthalpy_kj_per_mol": 401.3}
{"substituent": "trimethylsilyl", "molecule": "C[Si](C)(C)CC(=O)OCB(O)O", "product": "C[Si](C)(C)[CH]C(=O)OCB(O)O + [H]", "bond_dissociation_enthalpy_kj_per_mol": 407.9}
{"substituent": "H", "molecule": "CC(=O)OCB(O)O", "product": "[CH2]C(=O)OCB(O)O + [H]", "bond_dissociation_enthalpy_kj_per_mol": 411.2}
{"substituent": "methoxymethyl", "molecule": "COCCC(=O)OCB(O)O", "product": "COC[CH]C(=O)OCB(O)O + [H]", "bond_dissociation_enthalpy_kj_per_mol": 411.7}

{"substituent": "vinyl", "molecule": "C=CC(NC(F)F)C(=O)O", "product": "C=C[CH]NC(F)F + O=[C]O", "bond_dissociation_enthalpy_kj_per_mol": 298.0}
{"substituent": "phenyl", "molecule": "O=C(O)C(NC(F)F)c1ccccc1", "product": "O=[C]O + FC(F)N[CH]c1ccccc1", "bond_dissociation_enthalpy_kj_per_mol": 314.6}
{"substituent": "silyl", "molecule": "O=C(O)C([SiH3])NC(F)F", "product": "O=[C]O + FC(F)N[CH][SiH3]", "bond_dissociation_enthalpy_kj_per_mol": 343.3}
{"substituent": "trimethylsilyl", "molecule": "C[Si](C)(C)C(NC(F)F)C(=O)O", "product": "C[Si](C)(C)[CH]NC(F)F + O=[C]O", "bond_dissociation_enthalpy_kj_per_mol": 353.0}
{"substituent": "chloro", "molecule": "O=C(O)C(Cl)NC(F)F", "product": "O=[C]O + FC(F)N[CH]Cl", "bond_dissociation_enthalpy_kj_per_mol": 356.0}
{"substituent": "benzyl", "molecule": "O=C(O)C(Cc1ccccc1)NC(F)F", "product": "O=[C]O + FC(F)N[CH]Cc1ccccc1", "bond_dissociation_enthalpy_kj_per_mol": 362.4}
{"substituent": "2-oxopropyl", "molecule": "CC(=O)CC(NC(F)F)C(=O)O", "product": "CC(=O)C[CH]NC(F)F + O=[C]O", "bond_dissociation_enthalpy_kj_per_mol": 363.8}
{"substituent": "H", "molecule": "O=C(O)CNC(F)F", "product": "O=[C]O + [CH2]NC(F)F", "bond_dissociation_enthalpy_kj_per_mol": 364.3}

{"substituent": "dimethylamino", "molecule": "CN(C)CS(=O)(=O)NCC=O", "product": "CN(C)C[S](=O)=O + [NH]CC=O", "bond_dissociation_enthalpy_kj_per_mol": 281.8}
{"substituent": "amino", "molecule": "NCS(=O)(=O)NCC=O", "product": "NC[S](=O)=O + [NH]CC=O", "bond_dissociation_enthalpy_kj_per_mol": 301.6}
{"substituent": "methoxy", "molecule": "COCS(=O)(=O)NCC=O", "product": "COC[S](=O)=O + [NH]CC=O", "bond_dissociation_enthalpy_kj_per_mol": 304.5}
{"substituent": "tert-butyl", "molecule": "CC(C)(C)CS(=O)(=O)NCC=O", "product": "CC(C)(C)C[S](=O)=O + [NH]CC=O", "bond_dissociation_enthalpy_kj_per_mol": 306.5}
{"substituent": "methylthio", "molecule": "CSCS(=O)(=O)NCC=O", "product": "CSC[S](=O)=O + [NH]CC=O", "bond_dissociation_enthalpy_kj_per_mol": 307.3}
{"substituent": "isopropyl", "molecule": "CC(C)CS(=O)(=O)NCC=O", "product": "CC(C)C[S](=O)=O + [NH]CC=O", "bond_dissociation_enthalpy_kj_per_mol": 307.9}
{"substituent": "aminomethyl", "molecule": "NCCS(=O)(=O)NCC=O", "product": "NCC[S](=O)=O + [NH]CC=O", "bond_dissociation_enthalpy_kj_per_mol": 310.2}
{"substituent": "ethyl", "molecule": "CCCS(=O)(=O)NCC=O", "product": "CCC[S](=O)=O + [NH]CC=O", "bond_dissociation_enthalpy_kj_per_mol": 310.3}
{"substituent": "methyl", "molecule": "CCS(=O)(=O)NCC=O", "product": "CC[S](=O)=O + [NH]CC=O", "bond_dissociation_enthalpy_kj_per_mol": 311.8}
{"substituent": "benzyl", "molecule": "O=CCNS(=O)(=O)CCc1ccccc1", "product": "[NH]CC=O + O=[S](=O)CCc1ccccc1", "bond_dissociation_enthalpy_kj_per_mol": 312.1}
{"substituent": "cyclopropyl", "molecule": "O=CCNS(=O)(=O)CC1CC1", "product": "[NH]CC=O + O=[S](=O)CC1CC1", "bond_dissociation_enthalpy_kj_per_mol": 312.3}
{"substituent": "H", "molecule": "CS(=O)(=O)NCC=O", "product": "C[S](=O)=O + [NH]CC=O", "bond_dissociation_enthalpy_kj_per_mol": 312.3}
{"substituent": "hydroxymethyl", "molecule": "O=CCNS(=O)(=O)CCO", "product": "[NH]CC=O + O=[S](=O)CCO", "bond_dissociation_enthalpy_kj_per_mol": 313.4}
{"substituent": "hydroxy", "molecule": "O=CCNS(=O)(=O)CO", "product": "[NH]CC=O + O=[S](=O)CO", "bond_dissociation_enthalpy_kj_per_mol": 313.7}
{"substituent": "vinyl", "molecule": "C=CCS(=O)(=O)NCC=O", "product": "C=CC[S](=O)=O + [NH]CC=O", "bond_dissociation_enthalpy_kj_per_mol": 313.8}
{"substituent": "ethynyl", "molecule": "C#CCS(=O)(=O)NCC=O", "product": "C#CC[S](=O)=O + [NH]CC=O", "bond_dissociation_enthalpy_kj_per_mol": 317.1}
{"substituent": "mercapto", "molecule": "O=CCNS(=O)(=O)CS", "product": "[NH]CC=O + O=[S](=O)CS", "bond_dissociation_enthalpy_kj_per_mol": 317.5}
{"substituent": "phenyl", "molecule": "O=CCNS(=O)(=O)Cc1ccccc1", "product": "[NH]CC=O + O=[S](=O)Cc1ccccc1", "bond_dissociation_enthalpy_kj_per_mol": 318.5}
{"substituent": "fluoro", "molecule": "O=CCNS(=O)(=O)CF", "product": "[NH]CC=O + O=[S](=O)CF", "bond_dissociation_enthalpy_kj_per_mol": 319.8}
{"substituent": "trifluoromethyl", "molecule": "O=CCNS(=O)(=O)CC(F)(F)F", "product": "[NH]CC=O + O=[S](=O)CC(F)(F)F", "bond_dissociation_enthalpy_kj_per_mol": 319.9}
{"substituent": "carbamoyl", "molecule": "NC(=O)CS(=O)(=O)NCC=O", "product": "NC(=O)C[S](=O)=O + [NH]CC=O", "bond_dissociation_enthalpy_kj_per_mol": 320.1}
{"substituent": "acetoxy", "molecule": "CC(=O)OCS(=O)(=O)NCC=O", "product": "CC(=O)OC[S](=O)=O + [NH]CC=O", "bond_dissociation_enthalpy_kj_per_mol": 320.5}
{"substituent": "acetyl", "molecule": "CC(=O)CS(=O)(=O)NCC=O", "product": "CC(=O)C[S](=O)=O + [NH]CC=O", "bond_dissociation_enthalpy_kj_per_mol": 320.9}
{"substituent": "chloro", "molecule": "O=CCNS(=O)(=O)CCl", "product": "[NH]CC=O + O=[S](=O)CCl", "bond_dissociation_enthalpy_kj_per_mol": 321.2}
{"substituent": "formyl", "molecule": "O=CCNS(=O)(=O)CC=O", "product": "[NH]CC=O + O=CC[S](=O)=O", "bond_dissociation_enthalpy_kj_per_mol": 321.5}
{"substituent": "bromo", "molecule": "O=CCNS(=O)(=O)CBr", "product": "[NH]CC=O + O=[S](=O)CBr", "bond_dissociation_enthalpy_kj_per_mol": 321.8}
{"substituent": "methoxycarbonyl", "molecule": "COC(=O)CS(=O)(=O)NCC=O", "product": "COC(=O)C[S](=O)=O + [NH]CC=O", "bond_dissociation_enthalpy_kj_per_mol": 323.1}
{"substituent": "acetamido", "molecule": "CC(=O)NCS(=O)(=O)NCC=O", "product": "CC(=O)NC[S](=O)=O + [NH]CC=O", "bond_dissociation_enthalpy_kj_per_mol": 323.2}
{"substituent": "carboxy", "molecule": "O=CCNS(=O)(=O)CC(=O)O", "product": "[NH]CC=O + O=C(O)C[S](=O)=O", "bond_dissociation_enthalpy_kj_per_mol": 325.1}
{"substituent": "nitro", "molecule": "O=CCNS(=O)(=O)C[N+](=O)[O-]", "product": "[NH]CC=O + O=[N+]([O-])C[S](=O)=O", "bond_dissociation_enthalpy_kj_per_mol": 327.2}
{"substituent": "cyano", "molecule": "N#CCS(=O)(=O)NCC=O", "product": "N#CC[S](=O)=O + [NH]CC=O", "bond_dissociation_enthalpy_kj_per_mol": 327.2}
{"substituent": "methylsulfonyl", "molecule": "CS(=O)(=O)CS(=O)(=O)NCC=O", "product": "CS(=O)(=O)C[S](=O)=O + [NH]CC=O", "bond_dissociation_enthalpy_kj_per_mol": 331.5}